## Computed isomers of C13H23N (isolated molecules, 298.15 K, machine-learned potential, ±0.2 kcal/mol)

| isomer | relative enthalpy (kcal/mol) |
| --- | --- |
| C=C[C@H]1CCN[C@H]2CCCCC[C@H]2C1 | 0.0 |
| C=C[C@H]1CCN[C@H]2CCCCC[C@@H]2C1 | 1.6 |
| C=C[C@H]1CCN[C@@H]2CCCCC[C@@H]2C1 | 1.7 |
| C=C[C@H]1CCN[C@@H]2CCCCC[C@H]2C1 | 1.7 |